# Electron affinities of radicals (computed, isolated molecules, 298.15 K, from a machine-learned potential, ±0.5 kcal/mol)

radical: anion | electron affinity (kcal/mol)
[CH2]S(=O)(=O)c1ccc(Br)cc1: [CH2-]S(=O)(=O)c1ccc(Br)cc1 | 59.2